## Computed acidities (isolated molecules, 298.15 K, ±2 kJ/mol)

### N#CCOC(=O)NCS

ion formed: atom, deprotonation enthalpy (kJ/mol)
- N#CCOC(=O)NC[S-]: S, 1413.0
- N#CCOC(=O)[N-]CS: N, 1425.4
- N#C[CH-]OC(=O)NCS: C, 1520.5

### Cc1cc(S)oc1O

- Cc1cc(S)oc1[O-]: O, 1398.5
- Cc1cc([S-])oc1O: S, 1413.1

### CCC=NCC(C)=O

- CCC=N[CH-]C(C)=O: C, 1482.2
- [CH2-]C(=O)CN=CCC: C, 1524.4

### CN(C)N1C=CNC=C1

- CN(C)N1C=C[N-]C=C1: N, 1495.0